**Bond strengths, calculated (gas phase, 298.15 K, machine-learned potential, ±0.6 kcal/mol)**

c1ccc(CCNc2ccccc2)cc1:

bond: radicals formed | bond dissociation enthalpy (kcal/mol)
- C-H: [c]1ccc(NCCc2ccccc2)cc1 + hydrogen atom, [H] | 113.7
- C-H: [c]1ccc(CCNc2ccccc2)cc1 + hydrogen atom, [H] | 112.9
- C-H: [c]1cccc(CCNc2ccccc2)c1 + hydrogen atom, [H] | 112.5
- C-H: [c]1ccccc1CCNc1ccccc1 + hydrogen atom, [H] | 112.4
- C-H: [c]1cccc(NCCc2ccccc2)c1 + hydrogen atom, [H] | 112.2
- C-H: [c]1ccccc1NCCc1ccccc1 + hydrogen atom, [H] | 112.2
- C-C: phenyl radical, [c]1ccccc1 + [CH2]CNc1ccccc1 | 104.6
- C-N: [NH]CCc1ccccc1 + phenyl radical, [c]1ccccc1 | 101.7
- C-H: [CH](Cc1ccccc1)Nc1ccccc1 + hydrogen atom, [H] | 91.4
- C-H: [CH](CNc1ccccc1)c1ccccc1 + hydrogen atom, [H] | 90.1
- N-H: c1ccc(CC[N]c2ccccc2)cc1 + hydrogen atom, [H] | 89.4
- C-N: [CH2]Cc1ccccc1 + [NH]c1ccccc1 | 75.1
- C-C: benzyl radical, [CH2]c1ccccc1 + [CH2]Nc1ccccc1 | 70.3

CC(=O)NC1CCCC(OC(C)=O)N1:

- N-H: CC(=O)[N]C1CCCC(OC(C)=O)N1 + hydrogen atom, [H] | 107.9
- C-H: [CH2]C(=O)OC1CCCC(NC(C)=O)N1 + hydrogen atom, [H] | 100.7
- C-H: CC(=O)NC1CC[CH]C(OC(C)=O)N1 + hydrogen atom, [H] | 100.7
- C-O: CC(=O)NC1CCCC([O])N1 + acetyl radical, C[C]=O | 100.3
- C-H: CC(=O)NC1[CH]CCC(OC(C)=O)N1 + hydrogen atom, [H] | 99.7
- C-H: CC(=O)NC1C[CH]CC(OC(C)=O)N1 + hydrogen atom, [H] | 99.6
- C-H: [CH2]C(=O)NC1CCCC(OC(C)=O)N1 + hydrogen atom, [H] | 98.4
- C-N: acetyl radical, C[C]=O + CC(=O)OC1CCCC([NH])N1 | 98.2
- N-H: CC(=O)NC1CCCC(OC(C)=O)[N]1 + hydrogen atom, [H] | 96.6
- C-H: CC(=O)NC1CCC[C](OC(C)=O)N1 + hydrogen atom, [H] | 94.4
- C-H: CC(=O)N[C]1CCCC(OC(C)=O)N1 + hydrogen atom, [H] | 93.0
- C-C: CC(=O)NC1CCCC(O[C]=O)N1 + methyl radical, [CH3] | 92.9
- C-N: CC([NH])=O + CC(=O)OC1CCC[CH]N1 | 90.5
- C-C: methyl radical, [CH3] + CC(=O)OC1CCCC(N[C]=O)N1 | 88.1
- C-O: CC(=O)NC1CCC[CH]N1 + CC([O])=O | 87.9